## Bond strengths of C=CCC(=O)Nc1cccc(F)c1, computed (isolated molecules, 298.15 K, machine-learned potential, ±0.6 kcal/mol)

bond: radicals formed, bond dissociation enthalpy (kcal/mol)
- C-C: allyl radical ([CH2]C=C) + O=[C]Nc1cccc(F)c1, 73.8
- C-N: C=CC[C]=O + [NH]c1cccc(F)c1, 85.0
- C-H: C=C[CH]C(=O)Nc1cccc(F)c1 + hydrogen atom ([H]), 85.3
- C-C: vinyl radical ([CH]=C) + [CH2]C(=O)Nc1cccc(F)c1, 97.3
- N-H: C=CCC(=O)[N]c1cccc(F)c1 + hydrogen atom ([H]), 98.2
- C-H: C=[C]CC(=O)Nc1cccc(F)c1 + hydrogen atom ([H]), 108.2
- C-H: [CH]=CCC(=O)Nc1cccc(F)c1 + hydrogen atom ([H]), 111.4
- C-N: C=CCC([NH])=O + Fc1c[c]ccc1, 112.1
- C-H: C=CCC(=O)Nc1c[c]cc(F)c1 + hydrogen atom ([H]), 113.1
- C-H: C=CCC(=O)Nc1[c]ccc(F)c1 + hydrogen atom ([H]), 114.1
- C-H: C=CCC(=O)Nc1[c]c(F)ccc1 + hydrogen atom ([H]), 115.7
- C-H: C=CCC(=O)Nc1cc[c]c(F)c1 + hydrogen atom ([H]), 115.9
- C-F: C=CCC(=O)Nc1c[c]ccc1 + fluorine atom ([F]), 126.5